Computed vibrations (gas phase, harmonic)

FC(F)(F)OC(OC(F)(F)F)C1CC1, C6H6F6O2

Vibrational wavenumbers, cm⁻¹: 29, 42, 67, 71, 99, 126, 173, 208, 275, 317, 373, 378, 440, 459, 496, 515, 622, 623, 646, 651, 687, 717, 778, 838, 881, 892, 922, 974, 979, 1057, 1067, 1088, 1122, 1134, 1188, 1204, 1214, 1224, 1230, 1247, 1297, 1307, 1329, 1351, 1423, 1470, 1481, 1528, 3100, 3152, 3159, 3194, 3241, 3254
Zero-point energy: 343 kJ/mol
Entropy at 298.15 K (vibrations below 60 cm^-1 counted as 60): 476.6 J/(mol K)
Rotational constants (GHz): 0.805, 0.616, 0.406

FC(F)(F)O[C@H](c1cnc2ccoc2n1)c1n[nH]c2ccncc12, C14H8F3N5O2

Vibrational wavenumbers, cm⁻¹: 17, 20, 31, 37, 54, 67, 126, 146, 179, 187, 217, 227, 246, 298, 345, 375, 412, 429, 444, 451, 462, 498, 511, 550, 565, 595, 607, 612, 627, 634, 670, 676, 701, 728, 769, 772, 793, 794, 812, 819, 832, 853, 892, 897, 919, 929, 937, 949, 988, 1026, 1044, 1050, 1061, 1104, 1161, 1164, 1177, 1196, 1203, 1230, 1243, 1264, 1279, 1297, 1308, 1313, 1336, 1347, 1396, 1402, 1406, 1419, 1460, 1470, 1498, 1506, 1544, 1570, 1607, 1619, 1641, 1662, 3101, 3183, 3187, 3204, 3211, 3271, 3291, 3688
Zero-point energy: 573 kJ/mol
Entropy at 298.15 K (vibrations below 60 cm^-1 counted as 60): 576.6 J/(mol K)
Rotational constants (GHz): 0.300, 0.197, 0.148

FC(F)(F)O[C@]1(Br)CCOCCC[C@]1(Cl)/C=N/c1nnn[nH]1, C10H12BrClF3N5O2

Vibrational wavenumbers, cm⁻¹: 26, 30, 37, 41, 52, 65, 90, 106, 110, 141, 178, 195, 200, 217, 226, 239, 252, 284, 317, 326, 345, 384, 412, 437, 454, 464, 474, 493, 499, 557, 604, 612, 629, 640, 701, 729, 732, 751, 770, 822, 847, 851, 876, 936, 940, 984, 991, 1007, 1025, 1055, 1070, 1073, 1085, 1095, 1119, 1126, 1133, 1161, 1180, 1200, 1242, 1242, 1246, 1255, 1271, 1302, 1330, 1340, 1350, 1360, 1385, 1390, 1402, 1411, 1423, 1436, 1468, 1472, 1477, 1480, 1494, 1511, 1574, 1701, 3002, 3031, 3037, 3050, 3083, 3085, 3094, 3099, 3106, 3108, 3144, 3665
Zero-point energy: 637 kJ/mol
Entropy at 298.15 K (vibrations below 60 cm^-1 counted as 60): 629.2 J/(mol K)
Rotational constants (GHz): 0.301, 0.164, 0.141

FC(F)(F)O[C@]1(Br)CCOCCC[C@@]1(Cl)/C=N/c1nnn[nH]1, C10H12BrClF3N5O2

Vibrational wavenumbers, cm⁻¹: 6, 22, 33, 50, 63, 69, 80, 101, 117, 150, 169, 177, 198, 212, 231, 248, 261, 266, 297, 321, 323, 378, 395, 442, 454, 465, 474, 490, 522, 544, 599, 602, 627, 655, 686, 710, 730, 742, 767, 817, 843, 868, 895, 928, 945, 954, 1007, 1018, 1047, 1054, 1073, 1077, 1088, 1106, 1111, 1130, 1140, 1160, 1191, 1211, 1218, 1241, 1252, 1254, 1281, 1302, 1324, 1336, 1351, 1365, 1394, 1405, 1408, 1421, 1422, 1435, 1466, 1470, 1478, 1491, 1503, 1516, 1570, 1689, 2995, 3037, 3041, 3066, 3073, 3088, 3092, 3114, 3124, 3136, 3156, 3667
Zero-point energy: 637 kJ/mol
Entropy at 298.15 K (vibrations below 60 cm^-1 counted as 60): 631.4 J/(mol K)
Rotational constants (GHz): 0.274, 0.168, 0.139

FC(F)(F)O[C@]1(Br)CCOCCC[C@@]1(Cl)/C=N\c1nnn[nH]1, C10H12BrClF3N5O2

Vibrational wavenumbers, cm⁻¹: 37, 48, 53, 64, 75, 91, 111, 120, 132, 156, 179, 202, 213, 224, 239, 249, 272, 278, 324, 327, 345, 388, 408, 432, 454, 478, 526, 549, 567, 578, 593, 606, 627, 653, 696, 698, 714, 725, 762, 788, 837, 854, 883, 890, 918, 952, 998, 1003, 1026, 1059, 1061, 1065, 1079, 1088, 1095, 1115, 1123, 1161, 1172, 1192, 1216, 1251, 1257, 1266, 1283, 1290, 1310, 1334, 1342, 1353, 1381, 1396, 1406, 1429, 1433, 1435, 1447, 1476, 1484, 1490, 1509, 1535, 1565, 1730, 2998, 3044, 3056, 3085, 3091, 3094, 3110, 3115, 3139, 3145, 3162, 3670
Zero-point energy: 639 kJ/mol
Entropy at 298.15 K (vibrations below 60 cm^-1 counted as 60): 614.6 J/(mol K)
Rotational constants (GHz): 0.320, 0.176, 0.148